Electron affinities of radicals (calculated, isolated molecules, 298.15 K, from a machine-learned potential, ±2 kJ/mol)

radical                anion                   electron affinity (kJ/mol)
[O]CCC1=CC(c2cccs2)C1  [O-]CCC1=CC(c2cccs2)C1  218